Calculated proton affinities of CC(CO)C1CNc2nnc(B(O)O)nc2C1 (isolated molecules, 298.15 K, from a machine-learned potential, ±0.6 kcal/mol)

| ion formed | atom | proton affinity (kcal/mol) |
| --- | --- | --- |
| CC(CO)C1CNc2[nH+]nc(B(O)O)nc2C1 | N | 224.1 |
| CC(CO)C1CNc2n[nH+]c(B(O)O)nc2C1 | N | 223.8 |
| CC(CO)C1CNc2nnc(B(O)O)[nH+]c2C1 | N | 213.6 |
| CC(CO)C1C[NH2+]c2nnc(B(O)O)nc2C1 | N | 206.5 |
| CC(C[OH2+])C1CNc2nnc(B(O)O)nc2C1 | O | 181.4 |